Pair of linked rings of single atoms of F and Li, Li12F12, calculated

Start (Å):
F 3.52 0.08 -0.00
Li 2.91 1.75 -0.02
F 1.68 2.75 0.02
Li -0.01 3.40 0.07
F -1.67 3.10 -0.03
Li -2.87 1.66 -0.08
F -3.35 0.06 0.04
Li -2.87 -1.69 -0.07
F -1.77 -3.02 0.03
Li 0.04 -3.43 -0.01
F 1.71 -2.79 -0.03
Li 2.93 -1.61 -0.04
F 6.94 0.09 -0.02
Li 6.44 0.01 1.77
F 5.22 -0.05 2.84
Li 3.51 -0.01 3.29
F 1.83 0.01 2.98
Li 0.65 -0.04 1.55
F 0.23 -0.10 -0.01
Li 0.71 -0.04 -1.66
F 1.80 0.02 -3.02
Li 3.61 -0.00 -3.40
F 5.12 0.03 -2.91
Li 6.34 0.14 -1.66

Relaxed: Li12F12
Energy released: 3.2 eV, ±2%

Relaxed positions (Å):
F (4.03, 0.06, -0.06); Li (2.53, 1.22, -0.05); F (1.40, 2.50, 0.42); Li (-0.01, 3.38, 0.81); F (-1.12, 2.21, 1.41); Li (-2.16, 0.97, 0.61); F (-3.33, -0.07, -0.11); Li (-2.08, -1.08, -0.72); F (-0.93, -2.25, -1.48); Li (0.20, -3.36, -0.82); F (1.50, -2.42, -0.26); Li (2.54, -1.07, 0.24); F (6.94, -0.02, -0.19); Li (5.64, 0.12, 0.95); F (4.96, 0.26, 2.58); Li (3.30, 0.29, 2.60); F (1.90, 0.11, 1.55); Li (0.35, 1.01, 1.09); F (-0.66, -0.04, 0.02); Li (0.44, -0.98, -1.09); F (1.92, 0.04, -1.37); Li (3.69, -0.13, -1.90); F (5.11, -0.25, -2.82); Li (6.47, -0.17, -1.80)

* * *

Pair of linked rings of single atoms of Si, Si24

Start (Å):
Si (3.74, 0.04, -0.16); Si (3.15, 1.82, -0.06); Si (1.69, 3.03, 0.06); Si (0.08, 3.53, 0.07); Si (-1.86, 3.33, -0.05); Si (-3.10, 1.76, 0.07); Si (-3.61, 0.04, 0.00); Si (-3.08, -1.89, 0.02); Si (-1.82, -3.32, 0.08); Si (0.02, -3.59, 0.07); Si (1.76, -3.09, 0.05); Si (3.06, -1.84, 0.06); Si (7.51, -0.11, 0.03); Si (6.84, -0.03, 1.77); Si (5.53, 0.02, 3.07); Si (3.88, -0.04, 3.59); Si (1.83, -0.01, 3.32); Si (0.64, 0.07, 1.79); Si (0.28, -0.02, -0.15); Si (0.56, 0.00, -1.79); Si (1.87, 0.02, -3.31); Si (3.86, 0.01, -3.59); Si (5.56, -0.05, -3.06); Si (6.88, -0.01, -1.80)

Relaxed: Si24
Energy released: 1260 kcal/mol, ±2%

Relaxed positions (Å):
Si 5.16 -1.47 -0.37
Si 3.04 -0.15 -0.15
Si 3.53 2.01 -1.07
Si 1.24 2.67 -0.60
Si -1.23 2.73 -1.20
Si -1.63 1.46 0.83
Si -3.15 0.14 1.98
Si -1.73 -0.99 0.39
Si -1.91 -1.93 2.50
Si 0.30 -1.98 1.62
Si 1.09 -3.30 -0.19
Si 3.12 -2.35 0.72
Si 5.76 2.56 -0.59
Si 5.14 0.60 0.77
Si 4.23 0.32 3.05
Si 3.61 -1.98 3.02
Si 2.12 -0.40 2.06
Si 0.60 0.80 0.71
Si 0.20 -1.16 -0.89
Si 0.13 0.97 -2.03
Si 1.95 1.91 -3.12
Si 3.11 -0.07 -2.48
Si 5.08 -1.39 -2.86
Si 5.52 0.69 -2.00

* * *

Snake of single atoms of H, O and Si, Si4H4O4

Start (Å):
Si 0.10 0.04 0.04
O 0.78 1.24 0.01
H 1.93 1.97 0.04
Si 3.08 1.01 0.06
O 3.82 -0.19 0.01
H 4.63 -1.37 -0.03
Si 5.96 -1.96 -0.10
O 6.95 -0.86 -0.12
H 7.78 0.38 -0.03
Si 8.59 1.69 0.03
O 9.92 1.83 0.03
H 10.86 0.71 0.04

Relaxed: Si3H4O3 and SiO
Energy released: 19.2 eV, ±2%